One bond to hydrogen stretched or pressed, calculated positions (bohr) and forces (hartree/bohr, ±0.00018). Atoms in the order of the SMILES, hydrogens last

molecule        bond    relaxed length (bohr)  length (bohr)  force on H, away from its neighbour (hartree/bohr)  energy above the relaxed shape (hartree)
N#CC/C(CS)=N\O  C5–H11  2.056                  2.674          -0.0877                                             0.0365

**N#CC/C(CS)=N\O**

atom x y z Fx Fy Fz
N1 3.962 -4.358 0.657 -0.0002 -0.0001 0.0005
C2 2.399 -2.962 1.272 0.0001 -0.0002 0.0002
C3 0.459 -1.146 2.021 0.0002 -0.0011 0.0001
C4 -0.009 0.835 0.025 0.0053 -0.0028 -0.0019
C5 0.543 0.325 -2.691 0.0660 -0.0259 -0.0077
S6 -1.473 -2.175 -3.919 0.0048 -0.0006 0.0003
N7 -1.002 2.978 0.532 0.0007 0.0004 -0.0011
O8 -1.550 3.210 3.111 0.0000 -0.0006 -0.0002
H9 1.023 -0.229 3.773 0.0000 0.0001 0.0000
H10 -1.291 -2.165 2.404 0.0000 0.0001 0.0001
H11 3.037 -0.586 -3.004 -0.0816 0.0303 0.0105
H12 0.306 2.043 -3.785 0.0047 -0.0009 -0.0011
H13 -3.634 -0.881 -3.688 0.0002 0.0009 0.0004
H14 -2.196 4.900 3.219 -0.0003 0.0004 -0.0001